Distorted molecules: computed positions (Å), displacements from the relaxed shape (Å), forces (meV/Å, ±9) and work on the way back, half of force times distance (meV); atoms in the order of the SMILES, hydrogens last

C#C[C@H](C=C)OC/C=C\S:

{"atoms": ["C", "C", "C", "C", "C", "O", "C", "C", "C", "S", "H", "H", "H", "H", "H", "H", "H", "H", "H", "H"],
 "positions": [[1.98, 2.344, 0.895], [0.969, 1.731, 0.647], [-0.091, 0.781, 0.275], [-1.364, 1.355, 0.943], [-2.175, 0.59, 1.765], [0.006, -0.482, 0.608], [1.165, -1.088, 0.027], [1.175, -1.145, -1.478], [0.217, -1.551, -2.22], [-1.326, -2.25, -1.708], [2.776, 3.03, 1.219], [-0.306, 0.937, -0.81], [-1.693, 2.256, 0.669], [-1.962, -0.446, 1.904], [-3.062, 1.026, 2.118], [2.086, -0.627, 0.379], [1.13, -2.092, 0.465], [2.0, -0.77, -1.985], [0.256, -1.613, -3.354], [-1.26, -1.806, -0.359]],
 "displacements": [[0.086, -0.044, -0.021], [0.011, 0.046, 0.019], [0.09, -0.043, 0.01], [0.082, 0.034, 0.035], [0.041, -0.003, 0.054], [-0.028, 0.037, -0.038], [-0.011, 0.034, -0.01], [0.024, -0.011, -0.013], [0.068, 0.057, -0.005], [0.056, 0.012, -0.029], [0.062, 0.021, 0.041], [-0.004, 0.06, 0.015], [0.008, -0.089, 0.002], [-0.004, -0.023, -0.059], [0.055, 0.013, -0.014], [0.006, -0.004, -0.01], [-0.044, 0.05, 0.042], [-0.021, -0.019, -0.004], [0.02, -0.004, -0.06], [0.021, 0.057, 0.045]],
 "forces": [[703.0, 1133.0, 550.0], [1016.0, -848.0, -104.0], [-3185.0, 5011.0, -766.0], [-366.0, -5435.0, 2121.0], [2362.0, 1419.0, -2442.0], [1661.0, -2832.0, 582.0], [108.0, -1233.0, 216.0], [1270.0, 1000.0, 2526.0], [-3434.0, -2023.0, -3396.0], [186.0, 710.0, 1617.0], [-869.0, -859.0, -441.0], [443.0, -260.0, 287.0], [-759.0, 3589.0, -924.0], [106.0, -347.0, 441.0], [-969.0, 296.0, 535.0], [-140.0, 304.0, 131.0], [145.0, -11.0, -302.0], [1585.0, 649.0, -553.0], [269.0, 308.0, 1596.0], [-130.0, -571.0, -1675.0]],
 "work": [[0.0], [15.0], [255.0], [70.0], [20.0], [87.0], [23.0], [7.0], [166.0], [14.0], [45.0], [7.0], [164.0], [9.0], [28.0], [2.0], [10.0], [22.0], [46.0], [55.0]]}

Sum of the work: 1043 meV. Energy above the relaxed shape: 1028 meV

COC/C=C\OP(=O)(O)O:

{"atoms": ["C", "O", "C", "C", "C", "O", "P", "O", "O", "O", "H", "H", "H", "H", "H", "H", "H", "H", "H"],
 "positions": [[-2.442, 0.483, -0.803], [-1.078, 0.715, -0.709], [-0.28, -0.023, -1.623], [1.073, 0.303, -1.407], [1.823, -0.273, -0.404], [1.21, -1.098, 0.503], [0.728, -0.58, 1.996], [0.034, -1.7, 2.695], [2.025, -0.122, 2.558], [-0.01, 0.793, 1.717], [-3.009, 1.109, -0.152], [-2.642, -0.53, -0.576], [-2.808, 0.74, -1.786], [-0.544, 0.23, -2.65], [-0.533, -1.049, -1.454], [1.73, 1.005, -2.022], [2.88, 0.029, -0.138], [2.375, -0.71, 3.339], [-0.385, 0.859, 0.817]],
 "displacements": [[0.02, 0.002, 0.016], [-0.001, -0.057, 0.004], [0.023, -0.008, 0.001], [-0.073, 0.027, -0.002], [0.016, -0.049, -0.038], [0.026, -0.015, -0.009], [-0.007, 0.014, 0.027], [0.007, -0.046, 0.034], [-0.042, -0.002, -0.124], [-0.048, 0.019, -0.001], [-0.033, 0.012, -0.063], [0.01, 0.044, 0.033], [0.016, 0.019, 0.035], [0.06, 0.0, -0.006], [-0.021, 0.024, -0.014], [0.058, 0.072, 0.059], [0.034, 0.048, 0.01], [0.061, 0.04, -0.027], [0.044, 0.033, -0.035]],
 "forces": [[-380.0, 235.0, -837.0], [614.0, 1353.0, 625.0], [-2613.0, 122.0, -966.0], [6065.0, 237.0, 1308.0], [-548.0, 1675.0, -185.0], [-592.0, -124.0, 560.0], [-4138.0, -2722.0, -2320.0], [1066.0, 2085.0, -1019.0], [4735.0, -300.0, 4657.0], [575.0, -934.0, 576.0], [107.0, 492.0, 868.0], [-467.0, -1213.0, 141.0], [-37.0, -196.0, -598.0], [-379.0, 51.0, -69.0], [262.0, -922.0, -13.0], [-1547.0, -954.0, 521.0], [-1310.0, -511.0, -591.0], [-1112.0, 1725.0, -2370.0], [-302.0, -100.0, -288.0]],
 "work": [[10.0], [38.0], [31.0], [219.0], [42.0], [9.0], [36.0], [62.0], [388.0], [23.0], [26.0], [27.0], [13.0], [11.0], [14.0], [64.0], [37.0], [-33.0], [3.0]]}

Sum of the work: 1020 meV. Energy above the relaxed shape: 1002 meV

COc1ccc(/C(C)=C\[SiH3])cc1:

{"atoms": ["C", "O", "C", "C", "C", "C", "C", "C", "C", "Si", "C", "C", "H", "H", "H", "H", "H", "H", "H", "H", "H", "H", "H", "H", "H", "H"],
 "positions": [[-3.627, 2.18, -0.681], [-2.3, 2.59, -0.885], [-1.362, 1.621, -0.631], [-0.031, 2.006, -0.835], [0.989, 1.078, -0.662], [0.723, -0.201, -0.287], [1.854, -1.155, -0.044], [2.888, -1.279, -1.055], [1.913, -1.957, 1.055], [0.779, -1.865, 2.562], [-0.551, -0.614, -0.082], [-1.676, 0.301, -0.318], [-3.82, 1.882, 0.344], [-4.255, 3.077, -0.863], [-3.949, 1.406, -1.388], [0.177, 2.972, -1.163], [2.043, 1.453, -0.819], [3.643, -1.993, -0.889], [3.34, -0.259, -1.27], [2.417, -1.55, -2.051], [2.72, -2.656, 1.154], [-0.385, -2.778, 2.458], [1.588, -2.333, 3.749], [0.305, -0.466, 2.789], [-0.829, -1.604, 0.162], [-2.652, -0.012, -0.179]],
 "displacements": [[0.023, -0.018, 0.006], [0.0, 0.013, -0.011], [-0.002, 0.003, 0.035], [0.004, -0.01, 0.019], [-0.006, -0.036, 0.007], [-0.017, 0.006, -0.015], [0.012, 0.016, -0.001], [-0.001, -0.029, 0.064], [0.015, -0.014, -0.004], [-0.017, 0.0, 0.011], [0.036, -0.026, 0.022], [-0.037, -0.006, -0.023], [0.008, 0.022, 0.009], [-0.016, -0.011, 0.019], [-0.01, -0.006, -0.002], [0.015, -0.067, -0.02], [0.028, 0.007, -0.008], [-0.006, -0.006, -0.019], [-0.04, 0.027, -0.012], [-0.018, -0.037, 0.024], [-0.007, -0.01, 0.046], [-0.01, -0.016, 0.022], [0.007, -0.016, 0.03], [-0.003, 0.029, -0.007], [-0.015, 0.008, -0.001], [0.001, 0.022, -0.02]],
 "forces": [[-1170.0, 1099.0, -433.0], [428.0, -505.0, 266.0], [-328.0, -86.0, -593.0], [-62.0, -1685.0, 457.0], [1095.0, 2891.0, -829.0], [1849.0, -1996.0, 809.0], [-714.0, -1016.0, 1663.0], [-226.0, 2052.0, -3286.0], [-1223.0, 972.0, 294.0], [544.0, 20.0, 23.0], [-3571.0, 1958.0, -805.0], [3816.0, -170.0, 489.0], [147.0, -285.0, 170.0], [454.0, -546.0, 21.0], [221.0, 12.0, 199.0], [249.0, 1453.0, -327.0], [-1302.0, -684.0, 198.0], [847.0, -683.0, 617.0], [-211.0, -1194.0, 283.0], [388.0, 256.0, 945.0], [465.0, -236.0, -208.0], [13.0, 99.0, -5.0], [-313.0, 216.0, -406.0], [67.0, -353.0, -10.0], [145.0, -909.0, 258.0], [-1606.0, -676.0, 213.0]],
 "work": [[25.0], [5.0], [10.0], [-13.0], [58.0], [28.0], [13.0], [135.0], [17.0], [4.0], [99.0], [76.0], [2.0], [0.0], [1.0], [44.0], [21.0], [6.0], [14.0], [-3.0], [5.0], [1.0], [9.0], [5.0], [5.0], [10.0]]}

Sum of the work: 577 meV. Energy above the relaxed shape: 582 meV

CC(C)[C@H]1NC(=O)[C@H]1CC#N:

{"atoms": ["C", "C", "C", "C", "N", "C", "O", "C", "C", "C", "N", "H", "H", "H", "H", "H", "H", "H", "H", "H", "H", "H", "H"],
 "positions": [[-0.247, -2.44, 0.269], [-0.496, -1.002, -0.113], [-1.941, -0.619, 0.028], [0.358, -0.062, 0.741], [1.814, -0.354, 0.786], [2.214, 0.894, 0.408], [3.278, 1.382, 0.244], [0.783, 1.347, 0.247], [0.405, 1.858, -1.11], [-0.948, 2.427, -1.269], [-1.975, 2.894, -1.27], [0.775, -2.782, 0.226], [-0.838, -3.115, -0.232], [-0.52, -2.57, 1.408], [-0.165, -0.924, -1.12], [-2.556, -1.251, -0.634], [-2.146, 0.419, -0.236], [-2.308, -0.766, 1.067], [-0.018, -0.076, 1.807], [2.357, -1.102, 1.152], [0.513, 2.117, 0.999], [1.178, 2.579, -1.424], [0.477, 1.048, -1.857]],
 "displacements": [[0.006, 0.002, -0.063], [-0.025, -0.007, -0.014], [0.006, 0.009, 0.02], [-0.009, 0.008, -0.023], [0.004, 0.006, 0.005], [0.004, 0.008, 0.011], [-0.008, -0.012, 0.025], [0.029, -0.017, -0.023], [-0.01, 0.012, 0.024], [-0.033, -0.017, -0.036], [-0.007, -0.025, 0.021], [-0.008, -0.031, 0.026], [0.039, -0.001, 0.024], [0.001, 0.003, 0.026], [-0.022, -0.026, 0.018], [-0.01, 0.017, 0.004], [-0.003, 0.014, 0.034], [-0.014, 0.006, 0.034], [0.037, -0.034, 0.034], [0.018, 0.021, -0.018], [-0.011, -0.019, -0.003], [0.029, -0.024, -0.01], [-0.017, 0.009, 0.004]],
 "forces": [[400.0, 788.0, 4242.0], [849.0, 286.0, 819.0], [-1134.0, -291.0, 100.0], [325.0, -867.0, 1258.0], [-302.0, 272.0, -413.0], [-983.0, -1172.0, -27.0], [1574.0, 913.0, -215.0], [-1548.0, 1209.0, 1189.0], [204.0, -391.0, -1683.0], [3831.0, -1284.0, 760.0], [-3235.0, 1372.0, -215.0], [423.0, 214.0, -372.0], [-1432.0, -1409.0, -1356.0], [338.0, 194.0, -1925.0], [136.0, 392.0, -1109.0], [122.0, 250.0, 298.0], [105.0, -81.0, -15.0], [321.0, -5.0, -562.0], [-23.0, 236.0, -1136.0], [176.0, -479.0, 272.0], [288.0, -379.0, -329.0], [-496.0, 10.0, 143.0], [61.0, 222.0, 279.0]],
 "work": [[132.0], [17.0], [4.0], [19.0], [1.0], [7.0], [14.0], [46.0], [24.0], [66.0], [8.0], [10.0], [43.0], [25.0], [17.0], [-2.0], [1.0], [12.0], [24.0], [6.0], [-3.0], [8.0], [-1.0]]}

Sum of the work: 477 meV. Energy above the relaxed shape: 481 meV